**Bond strengths (calculated, gas phase, 298.15 K, from a machine-learned potential, ±0.5 kcal/mol)**

CN1CCC(S(C)(=O)=O)C1:

bond: radicals formed; bond dissociation enthalpy (kcal/mol)
C-N: [CH3] + CS(=O)(=O)C1CC[N]C1; 79.2
C-S: CN1C[CH]CC1 + C[S](=O)=O; 71.5
C-S: CN1CCC([S](=O)=O)C1 + [CH3]; 71.7
C-H: [CH2]N1CCC(S(C)(=O)=O)C1 + [H]; 93.6
C-H: CN1[CH]CC(S(C)(=O)=O)C1 + [H]; 91.5
C-H: CN1C[CH]C(S(C)(=O)=O)C1 + [H]; 97.0
C-H: CN1CC[C](S(C)(=O)=O)C1 + [H]; 98.0
C-H: [CH2]S(=O)(=O)C1CCN(C)C1 + [H]; 103.6
C-H: CN1[CH]C(S(C)(=O)=O)CC1 + [H]; 89.5

C#CCC=CSCC=C:

C-C: [C]#C + [CH2]C=CSCC=C; 107.0
C-C: C#C[CH2] + [CH]=CSCC=C; 89.7
C-S: [CH]=CCC#C + C=CC[S]; 87.8
C-S: C#CCC=C[S] + [CH2]C=C; 53.2
C-C: C#CCC=CS[CH2] + [CH]=C; 94.1
C-H: [C]#CCC=CSCC=C + [H]; 133.3
C-H: C#C[CH]C=CSCC=C + [H]; 76.0
C-H: C#CC[C]=CSCC=C + [H]; 109.9
C-H: C#CCC=[C]SCC=C + [H]; 103.9
C-H: C#CCC=CS[CH]C=C + [H]; 83.2
C-H: C#CCC=CSC[C]=C + [H]; 109.5
C-H: [CH]=CCSC=CCC#C + [H]; 111.8